## Calculated isomers (gas phase, 298.15 K)

### C6H14SSi (±0.008 eV)

isomer: enthalpy above the lowest of these (eV)
- C/C(=C\S)[Si](C)(C)C: 0.000
- C/C(=C/S)[Si](C)(C)C: 0.110

### C10H17NO2Si (±0.01 eV)

- C=CC[C@@H]1C(=O)NC(=O)[C@H]1[Si](C)(C)C: 0.000
- C=CC[C@@H]1C(=O)NC(=O)[C@@H]1[Si](C)(C)C: 0.160

### C9H9ClO2 (±0.02 eV)

- O=C(O)Cc1cccc(CCl)c1: 0.000
- O=C(O)[C@@H](Cl)Cc1ccccc1: 0.072
- O=C(CCl)OCc1ccccc1: 0.591
- COCC(=O)c1cccc(Cl)c1: 1.374

### C7H12O5S (±0.02 eV)

- C[C@@H](C[S@](C)=O)OC(=O)CC(=O)O: 0.000
- CC(=O)O[C@@H]1C[C@@H](S(C)(=O)=O)CO1: 0.371
- CS(=O)(=O)CC(=O)C(=O)CCCO: 0.918
- CS(=O)(=O)COC(=O)[C@@H](O)C1CC1: 1.481
- COCCC(=O)C(=O)CS(C)(=O)=O: 1.537